Conformers, calculated (gas phase, atoms numbered as in the SMILES, hydrogens last, from a machine-learned potential, ±0.1 kcal/mol)

**N#Cc1ccc(COC(=O)CC=O)cc1**

conformer  shape                                                                                         ΔE (kcal/mol)
1          C5-C6-C7-O8 76°; C6-C7-O8-C9 82°; C7-O8-C9-O10 1°; O8-C9-C11-C12 135°; C9-C11-C12-O13 -140°   0.00
2          C5-C6-C7-O8 39°; C6-C7-O8-C9 74°; C7-O8-C9-O10 3°; O8-C9-C11-C12 77°; C9-C11-C12-O13 -4°      0.01
3          C5-C6-C7-O8 79°; C6-C7-O8-C9 83°; C7-O8-C9-O10 2°; O8-C9-C11-C12 -165°; C9-C11-C12-O13 138°   0.03
4          C5-C6-C7-O8 46°; C6-C7-O8-C9 -147°; C7-O8-C9-O10 -7°; O8-C9-C11-C12 -75°; C9-C11-C12-O13 3°   0.05
5          C5-C6-C7-O8 80°; C6-C7-O8-C9 84°; C7-O8-C9-O10 3°; O8-C9-C11-C12 -178°; C9-C11-C12-O13 -137°  0.19

**COCNC(=O)[C@@H](N)NC(C)=O**

conformer  shape                                                                                                                                                    ΔE (kcal/mol)
1          C1-O2-C3-N4 69°; O2-C3-N4-C5 -102°; C3-N4-C5-O6 -4°; N4-C5-C7-N8 32°; C5-C7-N8-H20 -172°                                                                 0.00
2          C1-O2-C3-N4 69°; O2-C3-N4-C5 -99°; C3-N4-C5-O6 -6°; N4-C5-C7-N8 177°; C5-C7-N8-H20 -2°; hydrogen bond N4-H···O12 1.93 Å; hydrogen bond N8-H···O6 2.09 Å  0.79
3          C1-O2-C3-N4 177°; O2-C3-N4-C5 -93°; C3-N4-C5-O6 -10°; N4-C5-C7-N8 31°; C5-C7-N8-H20 72°                                                                  1.79
4          C1-O2-C3-N4 -177°; O2-C3-N4-C5 75°; C3-N4-C5-O6 -169°; N4-C5-C7-N8 66°; C5-C7-N8-H20 64°                                                                 4.75

**C=C(C)C=C=CCCC(C)=O**

conformer  shape                                                                     ΔE (kcal/mol)
1          C1-C2-C4-C5 -175°; C5-C6-C7-C8 2°; C6-C7-C8-C9 -72°; C7-C8-C9-C10 153°    0.00
2          C1-C2-C4-C5 -180°; C5-C6-C7-C8 2°; C6-C7-C8-C9 -178°; C7-C8-C9-C10 -175°  1.73
3          C1-C2-C4-C5 -180°; C5-C6-C7-C8 110°; C6-C7-C8-C9 67°; C7-C8-C9-C10 -168°  1.90
4          C1-C2-C4-C5 180°; C5-C6-C7-C8 113°; C6-C7-C8-C9 67°; C7-C8-C9-C10 -169°   1.96

**O=C(CCF)C(=O)Cc1ccc(F)cc1**

conformer  shape                                                                                      ΔE (kcal/mol)
1          O1-C2-C3-C4 0°; C2-C3-C4-F5 -180°; O1-C2-C6-O7 -167°; C2-C6-C8-C9 77°; C6-C8-C9-C10 77°    0.00
2          O1-C2-C3-C4 -119°; C2-C3-C4-F5 59°; O1-C2-C6-O7 -155°; C2-C6-C8-C9 76°; C6-C8-C9-C10 84°   0.03
3          O1-C2-C3-C4 -19°; C2-C3-C4-F5 -70°; O1-C2-C6-O7 176°; C2-C6-C8-C9 -82°; C6-C8-C9-C10 100°  0.07
4          O1-C2-C3-C4 -72°; C2-C3-C4-F5 -62°; O1-C2-C6-O7 -154°; C2-C6-C8-C9 72°; C6-C8-C9-C10 -97°  0.58

**C=CCC(=S)OC[N+](=O)[O-]**

conformer  shape                                                                                       ΔE (kcal/mol)
1          C1-C2-C3-C4 121°; C2-C3-C4-S5 -103°; C3-C4-O6-C7 -174°; C4-O6-C7-N8 80°; O6-C7-N8-O9 -178°  0.00
2          C1-C2-C3-C4 116°; C2-C3-C4-S5 -114°; C3-C4-O6-C7 180°; C4-O6-C7-N8 -79°; O6-C7-N8-O9 -5°    0.01
3          C1-C2-C3-C4 117°; C2-C3-C4-S5 101°; C3-C4-O6-C7 178°; C4-O6-C7-N8 80°; O6-C7-N8-O9 -176°    0.20
4          C1-C2-C3-C4 2°; C2-C3-C4-S5 -100°; C3-C4-O6-C7 176°; C4-O6-C7-N8 81°; O6-C7-N8-O9 -176°     0.58
5          C1-C2-C3-C4 117°; C2-C3-C4-S5 -116°; C3-C4-O6-C7 -176°; C4-O6-C7-N8 166°; O6-C7-N8-O9 161°  2.43

**O=C1O[C@@H](C2CC2)C[C@@H]1Br**

conformer  shape              ΔE (kcal/mol)
1          O3-C4-C5-C6 -153°  0.00
2          O3-C4-C5-C6 38°    0.42
3          O3-C4-C5-C6 -39°   1.74
4          O3-C4-C5-C6 -81°   1.95
5          O3-C4-C5-C6 170°   2.82